Conformers, calculated (gas phase, atoms numbered as in the SMILES, hydrogens last, ±0.1 kcal/mol)

**CC[C@@H](O)c1nncn1/C=C/O**

conformer: shape | ΔE (kcal/mol)
- 1: C1-C2-C3-O4 168°; C2-C3-O4-H19 59°; C2-C3-C5-N6 -15°; C8-N9-C10-C11 51°; C10-C11-O12-H23 0° | 0.00
- 2: C1-C2-C3-O4 178°; C2-C3-O4-H19 -169°; C2-C3-C5-N6 115°; C8-N9-C10-C11 -46°; C10-C11-O12-H23 -1° | 0.07
- 3: C1-C2-C3-O4 171°; C2-C3-O4-H19 61°; C2-C3-C5-N6 -30°; C8-N9-C10-C11 -132°; C10-C11-O12-H23 -1° | 0.08
- 4: C1-C2-C3-O4 61°; C2-C3-O4-H19 58°; C2-C3-C5-N6 -9°; C8-N9-C10-C11 48°; C10-C11-O12-H23 0° | 0.28
- 5: C1-C2-C3-O4 63°; C2-C3-O4-H19 -167°; C2-C3-C5-N6 114°; C8-N9-C10-C11 -45°; C10-C11-O12-H23 -1° | 0.36

**CC[C@@H](O)c1nncn1/C=C\O**

- 1: C1-C2-C3-O4 171°; C2-C3-O4-H19 64°; C2-C3-C5-N6 -33°; C8-N9-C10-C11 -128°; C10-C11-O12-H23 -16°; hydrogen bond O12-H···O4 1.78 Å | 0.00
- 2: C1-C2-C3-O4 60°; C2-C3-O4-H19 65°; C2-C3-C5-N6 -33°; C8-N9-C10-C11 -128°; C10-C11-O12-H23 -17°; hydrogen bond O12-H···O4 1.77 Å | 0.52
- 3: C1-C2-C3-O4 179°; C2-C3-O4-H19 -169°; C2-C3-C5-N6 134°; C8-N9-C10-C11 131°; C10-C11-O12-H23 17°; hydrogen bond O12-H···O4 1.73 Å | 1.19
- 4: C1-C2-C3-O4 63°; C2-C3-O4-H19 -168°; C2-C3-C5-N6 133°; C8-N9-C10-C11 131°; C10-C11-O12-H23 16°; hydrogen bond O12-H···O4 1.73 Å | 1.56
- 5: C1-C2-C3-O4 -52°; C2-C3-O4-H19 63°; C2-C3-C5-N6 -31°; C8-N9-C10-C11 -128°; C10-C11-O12-H23 -18°; hydrogen bond O12-H···O4 1.75 Å | 1.68

**CC[C@@H](OC(=O)[C@H]1C[C@@H]1C(C)=O)S(=O)(=O)C(=O)c1nnno1**

- 1: C1-C2-C3-O4 -59°; C2-C3-O4-C5 -172°; C3-O4-C5-O6 -1°; O4-C5-C7-C8 143°; C8-C9-C10-C11 144° | 0.00
- 2: C1-C2-C3-O4 -58°; C2-C3-O4-C5 -174°; C3-O4-C5-O6 5°; O4-C5-C7-C8 -19°; C8-C9-C10-C11 151° | 0.11
- 3: C1-C2-C3-O4 64°; C2-C3-O4-C5 -177°; C3-O4-C5-O6 8°; O4-C5-C7-C8 -12°; C8-C9-C10-C11 157° | 2.12
- 4: C1-C2-C3-O4 -58°; C2-C3-O4-C5 -177°; C3-O4-C5-O6 -2°; O4-C5-C7-C8 145°; C8-C9-C10-C11 145° | 2.62
- 5: C1-C2-C3-O4 -35°; C2-C3-O4-C5 -89°; C3-O4-C5-O6 9°; O4-C5-C7-C8 136°; C8-C9-C10-C11 147° | 4.59

**CC[C@@H](OC(=O)c1ccoc1)C(C)=O**

- 1: C1-C2-C3-O4 63°; C2-C3-O4-C5 -166°; C3-O4-C5-O6 -3°; O4-C5-C7-C8 179°; C2-C3-C12-C13 -103° | 0.00
- 2: C1-C2-C3-O4 64°; C2-C3-O4-C5 -176°; C3-O4-C5-O6 4°; O4-C5-C7-C8 -177°; C2-C3-C12-C13 93° | 0.15
- 3: C1-C2-C3-O4 -63°; C2-C3-O4-C5 -161°; C3-O4-C5-O6 -3°; O4-C5-C7-C8 -2°; C2-C3-C12-C13 -113° | 0.41
- 4: C1-C2-C3-O4 179°; C2-C3-O4-C5 -177°; C3-O4-C5-O6 1°; O4-C5-C7-C8 -177°; C2-C3-C12-C13 106° | 0.69
- 5: C1-C2-C3-O4 -61°; C2-C3-O4-C5 -173°; C3-O4-C5-O6 3°; O4-C5-C7-C8 2°; C2-C3-C12-C13 86° | 0.81